Calculated reaction enthalpies from bond strengths (isolated molecules, 298.15 K, bond dissociation enthalpies in kJ/mol, from a machine-learned potential, ±2 kJ/mol)

NC(=O)NC(N)=S + N -> NN + NC(=S)NC=O
Broken: N-C in NC(=O)NC(N)=S 420.4, N-H in N 448.6
Formed: N-N in NN 273.5, C-H in NC(=S)NC=O 401.2
ΔH = 869.0 - 674.7 = 194.3 kJ/mol

COC(=O)CNCO + OO -> OCO + COC(=O)CNO
Broken: C-N in COC(=O)CNCO 352.2, O-O in OO 209.5
Formed: C-O in OCO 412.8, N-O in COC(=O)CNO 262.5
ΔH = 561.7 - 675.3 = -113.6 kJ/mol

COC=CCCO + OO -> COC(O)=CCCO + O
Broken: C-H in COC=CCCO 459.2, O-O in OO 209.5
Formed: C-O in COC(O)=CCCO 476.7, H-O in O 496.4
ΔH = 668.7 - 973.1 = -304.4 kJ/mol